# Computed electron affinities of radicals (gas phase, 298.15 K, ±1.8 kJ/mol)

radical,anion,electron affinity (kJ/mol)
CN=N[CH]S(C)=O,CN=N[CH-]S(C)=O,213.3
[CH2]S(=O)CN=NC,[CH2-]S(=O)CN=NC,184.3